Computed positions (Å), displacements from the relaxed shape (Å), forces (kJ/mol/Å, ±0.9) and work on the way back, half of force times distance (kJ/mol), distorted molecules. Atoms in the order of the SMILES, hydrogens last

# CP(C)C(O)(O)CS

19
positions, displacements, forces, work
C -1.295 -1.583 0.726 0.035 -0.043 0.078 116.0 78.0 -386.2 14.7
P -1.310 -0.068 -0.548 0.045 0.071 -0.011 -95.8 -248.5 45.5 11.2
C -0.591 -0.960 -2.012 -0.068 -0.053 -0.032 61.6 162.3 -98.1 4.8
C 0.118 0.903 0.185 0.092 -0.017 0.023 -482.4 237.9 -182.4 26.3
O -0.528 1.522 1.301 -0.066 -0.021 -0.036 -20.3 59.3 -26.2 -0.5
O 0.242 1.922 -0.862 -0.046 0.063 -0.021 89.7 -130.4 100.5 7.2
C 1.208 0.080 0.544 -0.080 -0.108 -0.049 -58.0 700.4 828.1 55.8
S 2.609 1.463 1.026 -0.020 0.135 -0.017 39.4 -203.0 -162.3 12.7
H -1.652 -1.183 1.576 -0.134 -0.020 -0.077 -36.1 117.3 331.7 11.5
H -2.001 -2.307 0.457 0.137 -0.083 0.067 -123.8 -82.0 -87.6 8.0
H -0.355 -2.121 0.693 0.036 -0.027 0.055 29.9 32.8 56.7 -1.7
H -1.217 -1.599 -2.663 0.006 -0.004 -0.210 -6.5 32.0 87.7 9.3
H -0.267 -0.099 -2.686 0.004 0.030 0.011 -11.7 -108.4 67.8 1.3
H 0.291 -1.505 -1.690 -0.086 -0.045 0.022 14.7 -20.6 -21.6 0.4
H -1.260 2.106 0.939 -0.030 0.044 -0.138 141.0 -116.4 43.2 7.7
H 1.078 2.380 -0.694 -0.020 0.058 -0.115 2.3 2.7 10.3 0.5
H 1.575 -0.270 -0.196 -0.104 0.128 0.039 460.2 -479.5 -870.8 71.6
H 1.043 -0.533 1.365 -0.034 -0.062 -0.065 -17.3 -94.6 117.1 0.6
H 1.987 1.901 2.049 0.006 0.001 -0.015 -102.6 60.6 146.5 1.4

Sum of the work: 242.9 kJ/mol. Energy above the relaxed shape: 240.6 kJ/mol

# C=C(C)COC(=O)/C=C\C(F)F

22
positions, displacements, forces, work
C -2.547 -2.461 1.734 -0.061 -0.234 0.135 -37.7 1150.4 -811.0 188.2
C -2.097 -1.127 0.827 0.132 0.001 -0.062 -876.7 -727.7 245.8 65.8
C -3.221 -0.646 -0.074 -0.064 -0.057 0.082 192.6 367.3 -356.5 31.2
C -1.086 -0.374 1.268 -0.105 -0.026 0.128 676.6 203.9 124.3 30.2
O -0.226 -0.175 -0.166 0.002 0.138 -0.072 -381.3 -197.4 123.0 18.4
C 0.899 0.320 -0.145 0.003 -0.096 -0.103 585.6 506.8 546.8 51.6
O 1.413 1.108 0.917 0.153 0.098 -0.026 -282.3 -420.4 -489.0 35.8
C 1.671 0.071 -1.380 0.084 -0.290 -0.026 357.5 569.7 143.8 69.5
C 2.811 1.001 -1.672 0.069 0.037 -0.030 -358.0 -457.1 -249.9 17.1
C 3.633 1.869 -0.772 0.064 0.061 -0.044 -28.2 69.1 425.4 8.2
F 3.844 3.152 -1.189 0.146 0.108 0.098 -53.2 -53.7 -79.4 10.7
F 4.849 1.310 -0.679 0.028 0.037 -0.008 116.2 -59.6 -54.4 -0.7
H -3.343 -2.838 1.382 0.058 -0.054 -0.077 -535.1 -306.9 -169.5 0.7
H -1.827 -2.686 2.214 -0.038 -0.096 -0.129 818.7 -372.4 644.0 39.2
H -4.078 -1.225 -0.338 -0.039 -0.008 -0.078 -9.9 -112.5 46.2 1.2
H -2.633 -0.482 -1.180 0.022 0.046 -0.060 -158.0 -34.4 255.9 10.2
H -3.717 0.453 0.051 -0.238 0.032 -0.052 160.7 -221.9 38.9 23.7
H -1.198 0.692 1.539 0.002 0.011 0.110 -12.6 -70.4 7.6 0.0
H -0.323 -0.975 1.977 0.042 -0.174 0.062 -158.7 171.4 -155.4 23.1
H 1.010 -0.229 -2.130 -0.079 -0.005 -0.018 -4.9 -111.0 -158.0 -1.9
H 3.114 0.693 -2.785 -0.050 -0.164 -0.152 7.0 153.0 240.1 31.0
H 3.319 1.968 0.396 0.136 0.055 0.118 -18.2 -46.3 -319.0 21.3

Sum of the work: 674.4 kJ/mol. Energy above the relaxed shape: 784.3 kJ/mol

# CSCNC(=O)CCC(=O)O

22
positions, displacements, forces, work
C -0.659 -2.637 -0.224 -0.056 0.007 -0.005 436.9 60.5 -54.3 11.9
S -2.240 -2.459 0.180 0.069 -0.063 -0.124 -476.8 113.3 145.2 29.0
C -2.610 -0.727 -0.371 -0.047 -0.001 -0.037 136.9 -73.2 252.4 7.8
N -1.655 0.252 0.252 0.088 -0.022 -0.048 -1017.9 -522.5 639.8 54.4
C -0.758 0.804 -0.295 -0.093 -0.013 0.030 1134.0 562.1 -653.5 66.2
O -0.337 0.595 -1.466 0.049 0.003 0.023 -133.3 -31.6 59.2 2.6
C 0.222 1.869 0.434 0.083 0.078 -0.082 -441.5 -502.4 480.0 57.6
C 1.602 1.756 0.080 0.026 -0.098 0.041 139.9 355.8 -378.1 23.4
C 2.332 0.516 0.290 0.040 -0.042 0.000 -11.0 9.6 63.6 0.4
O 1.879 -0.418 0.887 0.038 -0.034 -0.005 4.1 -88.3 16.7 -1.5
O 3.583 0.563 -0.194 0.050 0.002 0.034 -99.6 174.4 -46.4 3.1
H -0.407 -3.650 0.042 -0.077 0.002 -0.040 21.1 -39.4 6.9 1.0
H 0.044 -1.962 0.354 -0.018 -0.027 0.088 -65.9 -65.4 -79.1 2.0
H -0.515 -2.527 -1.295 0.006 0.025 0.005 37.6 10.5 -8.2 -0.2
H -3.662 -0.544 -0.157 -0.044 -0.035 0.020 31.0 27.7 6.9 1.1
H -2.368 -0.732 -1.356 -0.026 -0.038 0.042 24.8 32.0 -292.7 7.1
H -1.882 0.380 1.254 -0.085 0.024 -0.047 66.4 19.1 -102.2 0.2
H 0.088 1.475 1.594 -0.006 -0.037 0.025 52.9 103.4 -216.3 4.8
H -0.337 2.749 0.470 -0.013 -0.024 0.059 4.8 189.3 -47.7 3.7
H 2.101 2.647 0.522 -0.028 0.001 -0.024 27.5 -79.8 -17.1 0.2
H 1.655 1.985 -1.072 0.038 -0.073 -0.043 14.7 -48.5 182.8 1.9
H 3.937 -0.267 0.001 0.019 0.032 0.020 113.1 -206.9 41.9 1.8

Sum of the work: 278.5 kJ/mol. Energy above the relaxed shape: 264.4 kJ/mol

# CC(=O)OCOC(=N)CBr

18
positions, displacements, forces, work
C -1.749 -2.489 0.820 0.009 0.016 -0.004 -123.4 -75.5 -23.6 1.1
C -1.720 -1.038 0.668 0.035 -0.023 -0.023 -217.9 240.0 -8.8 6.5
O -2.636 -0.332 0.247 -0.004 0.012 0.027 140.4 -123.7 36.2 0.5
O -0.586 -0.508 1.160 0.010 -0.007 -0.023 54.3 -5.2 43.8 0.2
C -0.447 0.883 1.085 0.001 -0.014 0.031 18.3 -29.8 -202.8 2.9
O -0.028 1.211 -0.280 -0.013 -0.021 -0.035 27.9 11.3 125.7 2.5
C 1.304 1.098 -0.506 -0.006 0.035 -0.008 117.5 -123.6 216.3 3.4
N 2.129 0.643 0.399 0.005 -0.036 0.017 -190.7 104.3 -151.8 3.6
C 1.540 1.464 -1.918 0.012 0.037 0.026 -3.3 -119.2 -113.8 3.7
Br 3.362 1.204 -2.504 0.011 0.017 0.014 -4.8 6.0 5.4 -0.1
H -2.700 -2.897 0.441 0.006 0.000 -0.035 44.8 29.6 24.4 0.3
H -0.958 -2.883 0.246 -0.017 0.036 0.011 98.8 -64.5 -65.8 2.4
H -1.588 -2.799 1.839 0.001 -0.015 -0.023 3.1 7.7 36.5 0.5
H 0.273 1.192 1.802 -0.022 0.006 0.014 69.3 1.3 34.4 0.5
H -1.365 1.401 1.175 0.038 0.009 -0.003 -90.8 17.1 16.8 1.7
H 3.061 0.631 0.015 0.001 0.004 0.021 30.6 0.9 -16.2 0.2
H 1.270 2.461 -2.151 -0.002 -0.008 -0.046 -14.4 94.3 4.6 0.5
H 0.909 0.815 -2.557 0.006 0.009 0.020 40.6 29.1 38.6 -0.6

Sum of the work: 29.7 kJ/mol. Energy above the relaxed shape: 30.0 kJ/mol

# CC[C@H](N)CS(C)(=O)=O

22
positions, displacements, forces, work
C 1.353 2.589 1.269 0.000 0.000 0.000 -2.7 -1.5 10.9 0.0
C 1.417 1.239 0.569 0.000 0.000 0.000 -261.5 -67.0 508.9 0.0
C 0.039 0.628 0.334 0.000 0.000 0.000 -1.5 1.8 14.3 0.0
N -0.635 0.407 1.611 0.000 0.000 0.000 -2.1 -2.3 -1.8 0.0
C 0.199 -0.719 -0.369 0.000 0.000 0.000 0.1 1.7 1.8 0.0
S -1.315 -1.222 -1.151 0.000 0.000 0.000 0.6 -0.3 1.7 0.0
C -0.958 -2.850 -1.733 0.000 0.000 0.000 -1.0 -2.1 1.1 0.0
O -1.529 -0.378 -2.291 0.000 0.000 0.000 -0.5 0.8 -1.5 0.0
O -2.340 -1.327 -0.149 0.000 0.000 0.000 1.1 -0.4 -1.0 0.0
H 0.696 3.274 0.732 0.000 0.000 0.000 -0.2 0.7 -0.6 0.0
H 0.987 2.492 2.290 0.000 0.000 0.000 0.2 2.6 -1.0 0.0
H 2.340 3.045 1.320 0.000 0.000 0.000 -0.6 -0.6 -0.3 0.0
H 1.848 1.341 -0.284 -0.059 -0.014 0.116 272.6 66.4 -538.0 39.7
H 2.011 0.538 1.160 0.000 0.000 0.000 -5.0 -0.2 8.5 0.0
H -0.518 1.298 -0.336 0.000 0.000 0.000 0.6 -0.9 -0.5 0.0
H -0.814 1.293 2.064 0.000 0.000 0.000 0.2 0.0 -0.3 0.0
H -1.534 -0.030 1.450 0.000 0.000 0.000 -1.7 0.5 0.8 0.0
H 0.479 -1.484 0.356 0.000 0.000 0.000 -0.4 0.0 0.2 0.0
H 0.940 -0.662 -1.166 0.000 0.000 0.000 1.3 -0.5 -2.0 0.0
H -0.753 -3.497 -0.885 0.000 0.000 0.000 0.0 0.9 -0.7 0.0
H -0.118 -2.811 -2.420 0.000 0.000 0.000 0.2 0.7 -0.7 0.0
H -1.855 -3.180 -2.253 0.000 0.000 0.000 0.2 0.1 0.2 0.0

Sum of the work: 39.7 kJ/mol. Energy above the relaxed shape: 34.9 kJ/mol